Calculated dissociation curves (gas phase, molecules kept rigid in the shapes that they have in contact, zero with the same shapes far apart, ±0.004 eV)

COC(=N)CBr and pyridine (c1ccncc1), Br···C

distance (Å)  energy (eV)
3.41          -0.113
3.61          -0.196
3.81          -0.216
4.01          -0.205
4.21          -0.182
4.51          -0.144
4.81          -0.110
5.31          -0.068
5.81          -0.043
6.81          -0.019
7.81          -0.010
9.81          -0.003

hydrogen sulfide (S) and nitrogen (N#N), S···N

distance (Å)  energy (eV)
3.03          -0.005
3.23          -0.025
3.43          -0.029
3.63          -0.027
3.83          -0.023
4.13          -0.016
4.43          -0.012
4.93          -0.006
5.43          -0.004
6.43          -0.002
7.43          -0.001
9.43          0.000

formate (O=C[O-]) and cyclopentadiene (C1=CCC=C1), O···H

distance (Å)  energy (eV)
1.78          -0.276
1.98          -0.407
2.18          -0.437
2.38          -0.420
2.58          -0.383
2.88          -0.320
3.18          -0.262
3.68          -0.188
4.18          -0.138
5.18          -0.078
6.18          -0.049
8.18          -0.026

N#C/C=C/O and fluoromethane (CF), H···F

distance (Å)  energy (eV)
1.45          -0.057
1.65          -0.235
1.85          -0.272
2.05          -0.254
2.25          -0.220
2.55          -0.168
2.85          -0.127
3.35          -0.082
3.85          -0.056
4.85          -0.029
5.85          -0.017
7.85          -0.008

acetylene (C#C) and glyoxal (O=CC=O), C···C

distance (Å)  energy (eV)
2.84          -0.063
3.04          -0.116
3.24          -0.129
3.44          -0.121
3.64          -0.106
3.94          -0.082
4.24          -0.061
4.74          -0.037
5.24          -0.023
6.24          -0.010
7.24          -0.005
9.24          -0.001

N#CC1=C[C@@H]1[SiH3] and ethane (CC), Si···C

distance (Å)  energy (eV)
3.52          -0.067
3.72          -0.095
3.92          -0.102
4.12          -0.098
4.32          -0.089
4.62          -0.073
4.92          -0.059
5.42          -0.039
5.92          -0.026
6.92          -0.011
7.92          -0.005
9.92          -0.001